# Computed bonds broken and formed (gas phase, 298.15 K, bond dissociation enthalpies in kcal/mol, ±0.5 kcal/mol)

C#CCCCC(=O)OC + BrBr -> C#CBr + COC(=O)CCCBr: ΔH 4.5 kcal/mol
  broken: C-C in C#CCCCC(=O)OC 126.2, Br-Br in BrBr 46.0
  formed: C-Br in C#CBr 95.3, C-Br in COC(=O)CCCBr 72.4

OC=CC=Cc1cccs1 + S -> SC=Cc1cccs1 + C=CO: ΔH 9.8 kcal/mol
  broken: C-C in OC=CC=Cc1cccs1 119.1, S-H in S 90.9
  formed: C-S in SC=Cc1cccs1 87.1, C-H in C=CO 113.1